Calculated conformers of CN(C)N1C=CCC1 (gas phase, atoms numbered as in the SMILES, hydrogens last, machine-learned potential, ±0.4 kJ/mol)

| conformer | shape | relative energy (kJ/mol) |
| --- | --- | --- |
| 1 | C1-N2-N4-C5 -77° | 0.00 |
| 2 | C1-N2-N4-C5 41° | 0.91 |